Bonds broken and formed (calculated, isolated molecules, 298.15 K, bond dissociation enthalpies in kJ/mol, from a machine-learned potential, ±3 kJ/mol):

N#CC(Cc1ccc([N+](=O)[O-])cc1)OC(F)(F)F + CCl → Cc1ccc([N+](=O)[O-])cc1 + N#CC(CCl)OC(F)(F)F: ΔH 4 kJ/mol
  broken: C-C in N#CC(Cc1ccc([N+](=O)[O-])cc1)OC(F)(F)F 442, C-Cl in CCl 350
  formed: C-C in Cc1ccc([N+](=O)[O-])cc1 437, C-Cl in N#CC(CCl)OC(F)(F)F 351